Distorted molecules: calculated positions (Å) and forces (eV/Å, ±0.009); atoms in the order of the SMILES, hydrogens last

CC(C)(C)c1cc(O)n[nH]1

Energy above the relaxed shape: 0.153 eV

| atom | x (Å) | y (Å) | z (Å) | Fx (eV/Å) | Fy (eV/Å) | Fz (eV/Å) |
| --- | --- | --- | --- | --- | --- | --- |
| C1 | -1.719 | -0.994 | -0.330 | -0.007 | 0.019 | 0.020 |
| C2 | -0.780 | -0.122 | 0.500 | -0.002 | -0.043 | 0.092 |
| C3 | -0.474 | -0.829 | 1.824 | -0.005 | -0.035 | -0.020 |
| C4 | -1.458 | 1.223 | 0.781 | 0.718 | -1.691 | 3.051 |
| C5 | 0.495 | 0.101 | -0.265 | -0.004 | 0.009 | -0.001 |
| C6 | 0.902 | -0.329 | -1.512 | 0.036 | 0.014 | -0.013 |
| C7 | 2.193 | 0.215 | -1.661 | -0.009 | 0.013 | 0.045 |
| O8 | 2.989 | 0.057 | -2.738 | 0.007 | 0.001 | 0.007 |
| N9 | 2.578 | 0.921 | -0.615 | -0.020 | -0.019 | -0.025 |
| N10 | 1.517 | 0.836 | 0.229 | 0.012 | -0.015 | -0.051 |
| H11 | -2.647 | -1.161 | 0.218 | 0.004 | 0.002 | 0.002 |
| H12 | -1.964 | -0.514 | -1.276 | -0.006 | 0.002 | -0.014 |
| H13 | -1.269 | -1.963 | -0.541 | 0.005 | -0.012 | -0.006 |
| H14 | 0.006 | -1.791 | 1.646 | -0.002 | 0.005 | 0.007 |
| H15 | 0.188 | -0.232 | 2.452 | 0.000 | 0.007 | 0.005 |
| H16 | -1.399 | -0.999 | 2.378 | 0.019 | 0.005 | -0.012 |
| H17 | -2.391 | 1.064 | 1.321 | 0.010 | -0.033 | 0.062 |
| H18 | -0.826 | 1.869 | 1.390 | 0.020 | -0.033 | 0.070 |
| H19 | -1.661 | 1.704 | -0.074 | -0.765 | 1.800 | -3.241 |
| H20 | 0.364 | -0.937 | -2.213 | -0.006 | -0.005 | -0.003 |
| H21 | 3.805 | 0.532 | -2.554 | -0.003 | -0.001 | -0.007 |
| H22 | 1.568 | 1.308 | 1.110 | -0.002 | 0.010 | 0.033 |

OCC/C(Cc1cccs1)=N\O

Energy above the relaxed shape: 1.053 eV

| atom | x (Å) | y (Å) | z (Å) | Fx (eV/Å) | Fy (eV/Å) | Fz (eV/Å) |
| --- | --- | --- | --- | --- | --- | --- |
| O1 | -2.327 | 2.775 | 0.313 | 0.001 | -0.011 | 0.003 |
| C2 | -0.974 | 2.451 | 0.570 | 0.001 | 0.002 | 0.012 |
| C3 | -0.416 | 1.388 | -0.371 | 0.039 | 0.018 | 0.009 |
| C4 | -1.113 | 0.070 | -0.208 | 0.009 | -0.022 | 0.013 |
| C5 | -0.559 | -0.936 | 0.763 | -0.057 | 0.003 | -0.034 |
| C6 | 0.798 | -1.425 | 0.356 | -0.078 | 0.184 | 0.342 |
| C7 | 1.976 | -1.323 | 1.042 | 0.262 | 1.790 | 3.737 |
| C8 | 3.079 | -1.894 | 0.347 | 0.184 | 0.076 | 0.236 |
| C9 | 2.713 | -2.415 | -0.860 | -0.017 | 0.014 | 0.026 |
| S10 | 1.038 | -2.214 | -1.155 | 0.021 | 0.005 | 0.016 |
| N11 | -2.170 | -0.294 | -0.828 | -0.012 | -0.007 | -0.009 |
| O12 | -2.628 | 0.721 | -1.705 | 0.038 | 0.020 | 0.021 |
| H13 | -2.631 | 2.252 | -0.436 | -0.004 | 0.005 | -0.003 |
| H14 | -0.890 | 2.109 | 1.605 | 0.000 | 0.001 | -0.004 |
| H15 | -0.369 | 3.355 | 0.473 | 0.006 | 0.000 | -0.007 |
| H16 | -0.504 | 1.732 | -1.401 | -0.004 | 0.000 | -0.013 |
| H17 | 0.643 | 1.246 | -0.150 | -0.028 | 0.000 | 0.000 |
| H18 | -1.266 | -1.760 | 0.846 | 0.002 | 0.002 | -0.001 |
| H19 | -0.468 | -0.470 | 1.747 | 0.029 | -0.008 | 0.000 |
| H20 | 2.068 | -0.718 | 2.307 | -0.332 | -2.066 | -4.331 |
| H21 | 4.089 | -1.917 | 0.724 | -0.025 | 0.001 | -0.012 |
| H22 | 3.336 | -2.904 | -1.589 | 0.000 | 0.011 | 0.016 |
| H23 | -3.402 | 0.311 | -2.096 | -0.036 | -0.018 | -0.017 |

CC(C)[C@@H]1C(=O)OC[C@@H]1C#N

Energy above the relaxed shape: 0.279 eV

| atom | x (Å) | y (Å) | z (Å) | Fx (eV/Å) | Fy (eV/Å) | Fz (eV/Å) |
| --- | --- | --- | --- | --- | --- | --- |
| C1 | 1.679 | 1.014 | 1.387 | -0.583 | 0.714 | 1.557 |
| C2 | 1.027 | 0.405 | 0.188 | -0.128 | -0.232 | -0.773 |
| C3 | 1.243 | -1.105 | 0.179 | -0.145 | -0.343 | -0.714 |
| C4 | -0.466 | 0.781 | 0.097 | 0.185 | -1.039 | -0.077 |
| C5 | -1.269 | 0.070 | 1.206 | 0.172 | 0.418 | -1.988 |
| O6 | -1.240 | 0.301 | 2.363 | -0.105 | -0.058 | 1.041 |
| O7 | -2.075 | -0.860 | 0.633 | -0.090 | -0.397 | 0.719 |
| C8 | -1.871 | -1.006 | -0.766 | -1.932 | 3.112 | 0.645 |
| C9 | -1.187 | 0.305 | -1.203 | -0.999 | 0.858 | 1.351 |
| C10 | -0.386 | 0.170 | -2.371 | -0.135 | 0.004 | 0.501 |
| N11 | 0.271 | 0.023 | -3.295 | 0.897 | -0.169 | -1.336 |
| H12 | 1.530 | 2.102 | 1.397 | 0.100 | -0.171 | -0.009 |
| H13 | 2.739 | 0.828 | 1.427 | 0.415 | -0.144 | -0.193 |
| H14 | 1.252 | 0.645 | 2.350 | 0.199 | 0.133 | -0.760 |
| H15 | 1.512 | 0.838 | -0.712 | -0.260 | -0.321 | 0.361 |
| H16 | 2.300 | -1.297 | 0.277 | 0.370 | -0.135 | 0.183 |
| H17 | 0.722 | -1.645 | 0.976 | 0.042 | 0.282 | 0.039 |
| H18 | 0.962 | -1.571 | -0.778 | -0.035 | 0.216 | 0.255 |
| H19 | -0.577 | 1.837 | 0.232 | -0.042 | 0.595 | 0.049 |
| H20 | -2.863 | -1.095 | -1.191 | 0.033 | -0.188 | -0.253 |
| H21 | -1.299 | -1.816 | -0.952 | 1.800 | -2.668 | -0.603 |
| H22 | -1.962 | 1.067 | -1.410 | 0.243 | -0.468 | 0.003 |

C[Si](C)(C)[C@@H]1C[C@@H]1/C=C\[SiH3]

Energy above the relaxed shape: 7.258 eV

| atom | x (Å) | y (Å) | z (Å) | Fx (eV/Å) | Fy (eV/Å) | Fz (eV/Å) |
| --- | --- | --- | --- | --- | --- | --- |
| C1 | 1.152 | -1.590 | -1.585 | 7.411 | 0.693 | -4.360 |
| Si2 | 0.472 | -0.037 | -1.614 | -3.643 | 6.858 | 1.056 |
| C3 | -1.461 | -0.206 | -1.957 | 3.719 | 8.787 | 12.172 |
| C4 | 1.056 | 1.260 | -2.888 | 7.335 | -13.039 | -0.127 |
| C5 | 0.817 | 1.075 | 0.002 | 1.309 | -15.373 | 0.290 |
| C6 | 1.757 | 0.637 | 1.033 | 1.029 | 0.275 | 1.353 |
| C7 | 0.327 | 0.450 | 1.487 | 0.428 | 2.780 | -1.462 |
| C8 | -0.345 | -0.831 | 1.567 | 6.679 | -0.006 | -4.128 |
| C9 | -1.232 | -1.170 | 2.396 | -5.072 | 1.524 | 3.136 |
| Si10 | -2.417 | 0.197 | 3.377 | 5.591 | -4.051 | 1.367 |
| H11 | 1.318 | -1.834 | -2.705 | -0.704 | -0.315 | 1.692 |
| H12 | 0.679 | -2.253 | -1.034 | -1.885 | -3.411 | 2.272 |
| H13 | 2.294 | -1.406 | -1.300 | -2.210 | -0.849 | -0.025 |
| H14 | -1.571 | -0.591 | -2.734 | -2.146 | -5.831 | -12.270 |
| H15 | -1.872 | -0.743 | -1.142 | -0.717 | -0.449 | 0.729 |
| H16 | -1.791 | 0.924 | -1.915 | 0.220 | -2.336 | -0.238 |
| H17 | 1.030 | 0.708 | -3.902 | -0.300 | 0.719 | 1.069 |
| H18 | 0.806 | 2.102 | -3.065 | -3.929 | 10.755 | -1.429 |
| H19 | 2.284 | 1.313 | -2.836 | -2.689 | -0.037 | 0.287 |
| H20 | 0.616 | 1.922 | -0.008 | -3.210 | 13.702 | -0.577 |
| H21 | 2.326 | 1.429 | 1.630 | -0.566 | -1.374 | -1.038 |
| H22 | 2.287 | -0.279 | 0.758 | 0.186 | 0.336 | 0.592 |
| H23 | -0.025 | 1.325 | 2.097 | 0.159 | -1.201 | -0.402 |
| H24 | 0.331 | -1.624 | 0.928 | -2.017 | 1.461 | 1.552 |
| H25 | -1.514 | -2.157 | 2.314 | -0.962 | -2.089 | 0.413 |
| H26 | -3.359 | -0.603 | 4.005 | -1.560 | -0.787 | 0.916 |
| H27 | -1.368 | 0.691 | 4.361 | -0.872 | 0.209 | -0.264 |
| H28 | -2.872 | 1.122 | 2.568 | -1.584 | 3.049 | -2.573 |